Computed reaction enthalpies from bond strengths (isolated molecules, 298.15 K, bond dissociation enthalpies in kJ/mol, ±2 kJ/mol)

CS(=O)(=O)c1cc(C2CC2)on1 + hydrogen chloride, Cl -> chlorocyclopropane, ClC1CC1 + CS(=O)(=O)c1ccon1; broken C-C in CS(=O)(=O)c1cc(C2CC2)on1 516.5, Cl-H in hydrogen chloride, Cl 431.1; formed C-Cl in chlorocyclopropane, ClC1CC1 383.8, C-H in CS(=O)(=O)c1ccon1 501.2; ΔH 947.6 - 885.0 = 62.6 kJ/mol

C=CC(OC(=O)CCl)C1CO1 + hydrogen sulfide, S -> C=CS + O=C(CCl)OCC1CO1; broken C-C in C=CC(OC(=O)CCl)C1CO1 408.1, S-H in hydrogen sulfide, S 380.5; formed C-S in C=CS 360.7, C-H in O=C(CCl)OCC1CO1 402.2; ΔH 788.6 - 762.9 = 25.7 kJ/mol

COC1CN([N+](=O)[O-])CCO1 + water, O -> methyl hydroperoxide, COO + O=[N+]([O-])N1CCOCC1; broken O-C in COC1CN([N+](=O)[O-])CCO1 376.5, O-H in water, O 496.4; formed O-O in methyl hydroperoxide, COO 184.3, C-H in O=[N+]([O-])N1CCOCC1 408.0; ΔH 872.9 - 592.3 = 280.6 kJ/mol